Enthalpies of isomers, computed (isolated molecules, 298.15 K, from a machine-learned potential, ±0.2 kcal/mol)

C10H14S:

| isomer | ΔH relative to the lowest isomer listed (kcal/mol) |
| --- | --- |
| CC(C)[C@H]1C[C@@H]1c1cccs1 | 0.0 |
| CC(C)[C@H]1C[C@H]1c1cccs1 | 0.5 |

C13H16FOP:

| isomer | ΔH relative to the lowest isomer listed (kcal/mol) |
| --- | --- |
| C=C(CO/C=C\c1ccc(F)cc1)P(C)C | 0.0 |
| C=C(CO/C=C/c1ccc(F)cc1)P(C)C | 1.5 |

C10H14ClNO2:

| isomer | ΔH relative to the lowest isomer listed (kcal/mol) |
| --- | --- |
| NCC[C@H](O)[C@H](O)c1ccc(Cl)cc1 | 0.0 |
| NCC[C@H](O)[C@@H](O)c1ccc(Cl)cc1 | 0.3 |

C10H14O3S:

| isomer | ΔH relative to the lowest isomer listed (kcal/mol) |
| --- | --- |
| COc1ccc(C[C@H](O)[C@@H](O)S)cc1 | 0.0 |
| COc1ccc(C[C@H](O)[C@H](O)S)cc1 | 0.2 |